Conformers, calculated (isolated molecules, atoms numbered as in the SMILES, hydrogens last, ±0.1 kcal/mol)

C=CCC(=O)/N=C\S(C)(=O)=O:

conformer: shape | relative energy (kcal/mol)
1: C1-C2-C3-C4 -123°; C2-C3-C4-O5 -13°; C3-C4-N6-C7 -107°; N6-C7-S8-C9 -82° | 0.00
2: C1-C2-C3-C4 117°; C2-C3-C4-O5 156°; C3-C4-N6-C7 111°; N6-C7-S8-C9 84° | 0.12
3: C1-C2-C3-C4 107°; C2-C3-C4-O5 176°; C3-C4-N6-C7 -105°; N6-C7-S8-C9 -83° | 0.31
4: C1-C2-C3-C4 114°; C2-C3-C4-O5 -106°; C3-C4-N6-C7 110°; N6-C7-S8-C9 82° | 0.69

N[C@H]1CCC[C@H]1Cl:

conformer: shape; relative energy (kcal/mol)
1: H8-N1-C2-C3 -67°; 0.00
2: H8-N1-C2-C3 -53°; 1.26
3: H8-N1-C2-C3 174°; 2.93
4: H8-N1-C2-C3 58°; 4.31

CCOC1COOC1:

conformer: shape | relative energy (kcal/mol)
1: C1-C2-O3-C4 177°; C2-O3-C4-C5 -168° | 0.00
2: C1-C2-O3-C4 70°; C2-O3-C4-C5 -96° | 1.26
3: C1-C2-O3-C4 71°; C2-O3-C4-C5 -92° | 1.56
4: C1-C2-O3-C4 -174°; C2-O3-C4-C5 66° | 1.88

CC(=O)OC/C=C/C(=O)CS:

1: C1-C2-O4-C5 -179°; C2-O4-C5-C6 180°; O4-C5-C6-C7 0°; C6-C7-C8-O9 3°; C7-C8-C10-S11 -72° | 0.00
2: C1-C2-O4-C5 180°; C2-O4-C5-C6 178°; O4-C5-C6-C7 -1°; C6-C7-C8-O9 1°; C7-C8-C10-S11 -70° | 0.00
3: C1-C2-O4-C5 -180°; C2-O4-C5-C6 78°; O4-C5-C6-C7 118°; C6-C7-C8-O9 -178°; C7-C8-C10-S11 -85° | 0.93
4: C1-C2-O4-C5 179°; C2-O4-C5-C6 78°; O4-C5-C6-C7 120°; C6-C7-C8-O9 -179°; C7-C8-C10-S11 180° | 0.94
5: C1-C2-O4-C5 -180°; C2-O4-C5-C6 -180°; O4-C5-C6-C7 1°; C6-C7-C8-O9 180°; C7-C8-C10-S11 -178° | 0.99

CC(=O)OC/C=C\C(=O)CS:

1: C1-C2-O4-C5 -178°; C2-O4-C5-C6 -75°; O4-C5-C6-C7 -179°; C6-C7-C8-O9 6°; C7-C8-C10-S11 -72° | 0.00
2: C1-C2-O4-C5 178°; C2-O4-C5-C6 76°; O4-C5-C6-C7 172°; C6-C7-C8-O9 4°; C7-C8-C10-S11 -69° | 0.08
3: C1-C2-O4-C5 -178°; C2-O4-C5-C6 -75°; O4-C5-C6-C7 -176°; C6-C7-C8-O9 2°; C7-C8-C10-S11 179° | 0.40
4: C1-C2-O4-C5 -179°; C2-O4-C5-C6 -179°; O4-C5-C6-C7 180°; C6-C7-C8-O9 0°; C7-C8-C10-S11 -179° | 0.81

NNc1cn[nH]c1:

1: H8-N1-N2-C3 85°; N1-N2-C3-C4 161° | 0.00
2: H8-N1-N2-C3 -88°; N1-N2-C3-C4 164° | 0.61
3: H8-N1-N2-C3 87°; N1-N2-C3-C4 83° | 1.12
4: H8-N1-N2-C3 75°; N1-N2-C3-C4 -176° | 3.81